## Electron affinities of radicals, computed (gas phase, 298.15 K, from a machine-learned potential, ±2 kJ/mol)

| radical | anion | electron affinity (kJ/mol) |
| --- | --- | --- |
| [CH2]C(=O)C1CC(Br)CCC1[N+](=O)[O-] | [CH2-]C(=O)C1CC(Br)CCC1[N+](=O)[O-] | 240.9 |
| CC(=O)[C]1CC(Br)CCC1[N+](=O)[O-] | CC(=O)[C-]1CC(Br)CCC1[N+](=O)[O-] | 250.5 |